## Calculated bond strengths (isolated molecules, 298.15 K, some bonds left out, ±0.019 eV)

### CCCCCS

| bond | radicals formed | bond dissociation enthalpy (eV) |
| --- | --- | --- |
| C-S | [CH2]CCCC + sulfanyl radical ([SH]) | 3.240 |
| C-C | [CH2]CCC + [CH2]S | 3.605 |
| S-H | CCCCC[S] + hydrogen atom ([H]) | 3.765 |
| C-C | [CH2]CC + [CH2]CS | 3.822 |
| C-C | ethyl radical ([CH2]C) + [CH2]CCS | 3.835 |
| C-C | methyl radical ([CH3]) + [CH2]CCCS | 3.876 |
| C-H | CCCC[CH]S + hydrogen atom ([H]) | 4.069 |
| C-H | CCC[CH]CS + hydrogen atom ([H]) | 4.244 |
| C-H | C[CH]CCCS + hydrogen atom ([H]) | 4.276 |
| C-H | CC[CH]CCS + hydrogen atom ([H]) | 4.299 |
| C-H | [CH2]CCCCS + hydrogen atom ([H]) | 4.399 |

### CCCCC[N+](=O)[O-]

| bond | radicals formed | bond dissociation enthalpy (eV) |
| --- | --- | --- |
| C-N | [CH2]CCCC + O=[N+][O-] | 2.712 |
| C-C | ethyl radical ([CH2]C) + [CH2]CC[N+](=O)[O-] | 3.870 |
| C-C | methyl radical ([CH3]) + [CH2]CCC[N+](=O)[O-] | 3.887 |
| C-C | [CH2]CC + [CH2]C[N+](=O)[O-] | 3.943 |
| C-C | [CH2]CCC + [CH2][N+](=O)[O-] | 3.946 |
| C-H | CCCC[CH][N+](=O)[O-] + hydrogen atom ([H]) | 4.182 |
| C-H | C[CH]CCC[N+](=O)[O-] + hydrogen atom ([H]) | 4.276 |
| C-H | CC[CH]CC[N+](=O)[O-] + hydrogen atom ([H]) | 4.306 |
| C-H | CCC[CH]C[N+](=O)[O-] + hydrogen atom ([H]) | 4.320 |
| C-H | [CH2]CCCC[N+](=O)[O-] + hydrogen atom ([H]) | 4.422 |

### CCCCNC(C)=O

| bond | radicals formed | bond dissociation enthalpy (eV) |
| --- | --- | --- |
| C-C | [CH2]CC + [CH2]NC(C)=O | 3.606 |
| C-C | CCCCN[C]=O + methyl radical ([CH3]) | 3.821 |
| C-C | ethyl radical ([CH2]C) + [CH2]CNC(C)=O | 3.874 |
| C-C | methyl radical ([CH3]) + [CH2]CCNC(C)=O | 3.877 |
| C-H | CCC[CH]NC(C)=O + hydrogen atom ([H]) | 4.051 |
| C-N | [CH2]CCC + CC([NH])=O | 4.150 |
| C-N | CCCC[NH] + acetyl radical (C[C]=O) | 4.171 |
| C-H | [CH2]C(=O)NCCCC + hydrogen atom ([H]) | 4.272 |
| C-H | C[CH]CCNC(C)=O + hydrogen atom ([H]) | 4.280 |
| C-H | CC[CH]CNC(C)=O + hydrogen atom ([H]) | 4.326 |
| C-H | [CH2]CCCNC(C)=O + hydrogen atom ([H]) | 4.396 |
| N-H | CCCC[N]C(C)=O + hydrogen atom ([H]) | 4.634 |

### CCCOOC

| bond | radicals formed | bond dissociation enthalpy (eV) |
| --- | --- | --- |
| O-O | CCC[O] + methoxy radical (C[O]) | 1.653 |
| C-O | CCCO[O] + methyl radical ([CH3]) | 2.871 |
| C-O | [CH2]CC + CO[O] | 2.987 |
| C-C | methyl radical ([CH3]) + [CH2]COOC | 3.932 |
| C-H | C[CH]COOC + hydrogen atom ([H]) | 4.310 |
| C-H | [CH2]CCOOC + hydrogen atom ([H]) | 4.386 |

### CCCS(C)=O

| bond | radicals formed | bond dissociation enthalpy (eV) |
| --- | --- | --- |
| C-S | CCC[S]=O + methyl radical ([CH3]) | 2.357 |
| C-S | [CH2]CC + C[S]=O | 2.358 |
| C-C | methyl radical ([CH3]) + [CH2]CS(C)=O | 3.827 |
| C-C | ethyl radical ([CH2]C) + [CH2]S(C)=O | 3.869 |
| C-H | C[CH]CS(C)=O + hydrogen atom ([H]) | 4.214 |
| C-H | CC[CH]S(C)=O + hydrogen atom ([H]) | 4.269 |
| C-H | [CH2]S(=O)CCC + hydrogen atom ([H]) | 4.391 |
| C-H | [CH2]CCS(C)=O + hydrogen atom ([H]) | 4.403 |

### CCC[Si](C)(C)C

| bond | radicals formed | bond dissociation enthalpy (eV) |
| --- | --- | --- |
| C-C | ethyl radical ([CH2]C) + [CH2][Si](C)(C)C | 3.711 |
| C-C | methyl radical ([CH3]) + [CH2]C[Si](C)(C)C | 3.754 |
| C-Si | [CH2]CC + C[Si](C)C | 3.883 |
| C-Si | CCC[Si](C)C + methyl radical ([CH3]) | 4.027 |
| C-H | C[CH]C[Si](C)(C)C + hydrogen atom ([H]) | 4.176 |
| C-H | CC[CH][Si](C)(C)C + hydrogen atom ([H]) | 4.244 |
| C-H | [CH2][Si](C)(C)CCC + hydrogen atom ([H]) | 4.391 |
| C-H | [CH2]CC[Si](C)(C)C + hydrogen atom ([H]) | 4.399 |